Vibrations of CC#C[C@H]1CC[C@@H](CC#N)C1=O, C10H11NO, computed (gas phase, harmonic):

Harmonic vibrations (cm^-1): 54, 62, 77, 84, 101, 141, 218, 230, 255, 298, 350, 367, 404, 446, 499, 522, 605, 643, 681, 744, 811, 849, 890, 923, 939, 992, 1020, 1056, 1060, 1063, 1105, 1153, 1160, 1182, 1198, 1245, 1262, 1287, 1322, 1333, 1344, 1357, 1383, 1416, 1473, 1489, 1494, 1495, 1506, 1809, 2297, 2312, 3036, 3047, 3049, 3061, 3066, 3100, 3115, 3119, 3126, 3127, 3131
Zero-point energy: 117.2 kcal/mol
Entropy at 298.15 K (vibrations below 60 cm^-1 counted as 60): 459.9 J/(mol K)
Rotational constants (GHz): 1.099, 0.891, 0.681